Calculated reaction energies (isolated molecules, 298.15 K, machine-learned potential, ±0.03 eV)

| reaction | type | heat of reaction (eV) | ΔG (eV) |
| --- | --- | --- | --- |
| CC(C)c1cscc1CN + ClCl → CC(C)c1csc(Cl)c1CN + Cl | chlorination of the aromatic ring | -1.128 | -1.111 |
| CC(C)c1cscc1CN + C → CCC + Cc1cscc1CN | exchange of groups with methane | 0.141 | 0.046 |
| CC(C)c1cscc1CN + ClCl → CC(C)c1cscc1C(N)Cl + Cl | chlorination of a saturated carbon | -1.491 | -1.454 |
| CC(C)c1cscc1CN + O[N+](=O)[O-] → CC(C)c1csc([N+](=O)[O-])c1CN + O | nitration of the aromatic ring with nitric acid | -1.198 | -1.107 |
| CC#CCP(C)(C)=O + ClCl → CC#CCP(C)(=O)CCl + Cl | chlorination of a saturated carbon | -1.011 | -0.980 |
| CC#CCP(C)(C)=O + [H][H] → CC=CCP(C)(C)=O | hydrogenation of the C#C bond to C=C | -1.651 | -1.240 |
| CC#CCP(C)(C)=O + C → C#CCP(C)(C)=O + CC | exchange of groups with methane | 0.306 | 0.315 |
| CC#CCP(C)(C)=O + ClCl → CC#CC(Cl)P(C)(C)=O + Cl | chlorination of a saturated carbon | -1.028 | -1.007 |
| CC(=O)CC(=N)OCOC(C)=O + C → CC + CC(=O)CC(=N)OCOC=O | exchange of groups with methane | 0.458 | 0.443 |
| CC(=O)CC(=N)OCOC(C)=O + C → CC + CC(=O)OCOC(=N)CC=O | exchange of groups with methane | 0.475 | 0.428 |
| CC(=O)CC(=N)OCOC(C)=O + [H][H] → CC(=O)CC(N)OCOC(C)=O | hydrogenation of the C=N bond | -0.773 | -0.366 |
| CC(=O)CC(=N)OCOC(C)=O + C#N → CC(=O)OCOC(=N)CC(C)(O)C#N | addition of hydrogen cyanide to the carbonyl group | -0.455 | 0.093 |